Electron affinities of radicals, calculated (gas phase, 298.15 K, machine-learned potential, ±0.6 kcal/mol)

radical	anion	electron affinity (kcal/mol)
CN(CC1CC1)C(=O)[CH]C(C)(C)C	CN(CC1CC1)C(=O)[CH-]C(C)(C)C	38.4
CC(=O)[C]1CCN(C(C)=O)C(=O)C1	CC(=O)[C-]1CCN(C(C)=O)C(=O)C1	46.4
[CH2]C(=O)N1CCC(C(C)=O)CC1=O	[CH2-]C(=O)N1CCC(C(C)=O)CC1=O	51.3
CC(=O)C1[CH]C(=O)N(C(C)=O)CC1	CC(=O)C1[CH-]C(=O)N(C(C)=O)CC1	55.8
[CH2]C(=O)C1CCN(C(C)=O)C(=O)C1	[CH2-]C(=O)C1CCN(C(C)=O)C(=O)C1	56.4
CS(=O)(=O)[CH]NS(=O)(=O)CCl	CS(=O)(=O)[CH-]NS(=O)(=O)CCl	61.6
[CH2]S(=O)(=O)c1ccnc(Cc2ccccc2)c1	[CH2-]S(=O)(=O)c1ccnc(Cc2ccccc2)c1	61.8
CS(=O)(=O)CNS(=O)(=O)[CH]Cl	CS(=O)(=O)CNS(=O)(=O)[CH-]Cl	65.5
[CH2]S(=O)(=O)CNS(=O)(=O)CCl	[CH2-]S(=O)(=O)CNS(=O)(=O)CCl	69.8
CS(=O)(=O)C[N]S(=O)(=O)CCl	CS(=O)(=O)C[N-]S(=O)(=O)CCl	95.1